## Conformers (calculated, gas phase, atoms numbered as in the SMILES, hydrogens last, ±0.4 kJ/mol)

### C=CCCO/C=C\CO

conformer	shape	energy above the lowest (kJ/mol)
1	C1-C2-C3-C4 1°; C2-C3-C4-O5 -61°; C3-C4-O5-C6 -65°; C4-O5-C6-C7 144°; C6-C7-C8-O9 -96°	0.0
2	C1-C2-C3-C4 -114°; C2-C3-C4-O5 -176°; C3-C4-O5-C6 -176°; C4-O5-C6-C7 -174°; C6-C7-C8-O9 -117°	1.8
3	C1-C2-C3-C4 -114°; C2-C3-C4-O5 -175°; C3-C4-O5-C6 -76°; C4-O5-C6-C7 165°; C6-C7-C8-O9 113°	1.9
4	C1-C2-C3-C4 -120°; C2-C3-C4-O5 66°; C3-C4-O5-C6 -172°; C4-O5-C6-C7 -175°; C6-C7-C8-O9 -117°	2.7
5	C1-C2-C3-C4 0°; C2-C3-C4-O5 180°; C3-C4-O5-C6 176°; C4-O5-C6-C7 173°; C6-C7-C8-O9 118°	3.9

### C=CCCO/C=C/NC(C)=O

conformer	shape	energy above the lowest (kJ/mol)
1	C1-C2-C3-C4 -117°; C2-C3-C4-O5 -177°; C3-C4-O5-C6 -180°; C4-O5-C6-C7 0°; C6-C7-N8-C9 -179°	0.0
2	C1-C2-C3-C4 0°; C2-C3-C4-O5 -180°; C3-C4-O5-C6 180°; C4-O5-C6-C7 0°; C6-C7-N8-C9 -179°	1.7
3	C1-C2-C3-C4 -4°; C2-C3-C4-O5 71°; C3-C4-O5-C6 -179°; C4-O5-C6-C7 0°; C6-C7-N8-C9 -178°	2.8
4	C1-C2-C3-C4 113°; C2-C3-C4-O5 176°; C3-C4-O5-C6 -79°; C4-O5-C6-C7 -2°; C6-C7-N8-C9 -175°	4.6
5	C1-C2-C3-C4 -121°; C2-C3-C4-O5 -64°; C3-C4-O5-C6 179°; C4-O5-C6-C7 0°; C6-C7-N8-C9 0°	5.7